A distorted molecule, computed positions (Å), relaxed positions (Å), forces (eV/Å, ±0.009) and work on the way back, half of force times distance (eV). Atoms in the order of the SMILES, hydrogens last

CC(=O)N/N=C/C=C\CO

atom x y z x0 y0 z0 Fx Fy Fz work
C1 0.290 0.449 2.519 0.237 0.477 2.608 -11.751 7.488 5.455 0.659
C2 0.210 1.769 1.982 0.151 1.822 1.945 -0.506 4.966 -2.371 0.190
O3 0.105 2.857 2.592 0.071 2.875 2.541 0.388 -2.642 -0.999 -0.005
N4 0.128 1.835 0.559 0.174 1.832 0.567 0.713 0.473 1.117 0.020
N5 0.301 0.665 -0.236 0.245 0.698 -0.172 0.648 -1.849 22.426 0.669
C6 0.178 0.888 -1.284 0.315 0.842 -1.448 1.172 3.199 -27.987 2.302
C7 0.362 -0.265 -2.441 0.362 -0.296 -2.356 -0.625 0.901 2.667 0.099
C8 -0.072 -1.498 -2.227 -0.144 -1.518 -2.125 -2.323 -0.930 2.130 0.202
C9 -0.925 -1.905 -0.866 -0.875 -1.925 -0.875 5.421 -1.164 -1.657 0.155
O10 0.081 -2.095 0.219 0.001 -2.157 0.216 -9.653 -17.705 -5.422 0.943
H11 0.134 0.665 3.650 0.195 0.631 3.680 0.137 -0.441 -1.603 -0.012
H12 1.054 0.053 2.514 1.168 -0.018 2.340 13.409 -7.184 -1.072 1.113
H13 -0.534 -0.095 2.268 -0.580 -0.166 2.287 -1.829 -1.800 -1.096 0.096
H14 0.109 2.757 0.019 0.129 2.738 0.118 0.075 -1.685 1.337 0.083
H15 0.452 1.913 -1.953 0.360 1.841 -1.884 -1.562 -1.552 2.299 0.207
H16 0.934 -0.119 -3.333 0.841 -0.101 -3.307 0.228 0.880 -0.244 -0.006
H17 0.076 -2.261 -2.984 -0.009 -2.268 -2.893 0.016 -0.072 0.241 0.011
H18 -1.508 -2.789 -1.044 -1.406 -2.859 -1.043 0.363 -0.686 0.212 0.043
H19 -1.561 -1.187 -0.570 -1.610 -1.156 -0.617 -2.060 2.810 0.701 0.078
H20 0.408 -1.415 0.394 0.374 -1.290 0.417 7.738 16.993 3.866 0.975

Sum of the work: 7.820 eV. Energy above the relaxed shape: 7.158 eV